Bond lengths and angles of CC(=O)N1CC[C@H](OC(F)(F)F)C[C@H]2CNC[C@@]3(N)CCS[C@]213, computed (gas phase, atoms numbered as in the SMILES, hydrogens last):

bond: length (Å)
- C1-C2: 1.515
- C2=O3: 1.220
- C2-N4: 1.373
- N4-C5: 1.466
- C5-C6: 1.523
- C6-C7: 1.513
- C7-O8: 1.460
- O8-C9: 1.331
- C9-F10: 1.342
- C9-F11: 1.341
- C9-F12: 1.322
- C7-C13: 1.514
- C13-C14: 1.534
- C14-C15: 1.530
- C15-N16: 1.463
- N16-C17: 1.449
- C17-C18: 1.533
- C18-N19: 1.461
- C18-C20: 1.540
- C20-C21: 1.522
- C21-S22: 1.812
- S22-C23: 1.836
- C23-N4: 1.477
- C23-C14: 1.544
- C23-C18: 1.590

angle: value (degrees)
- C1-C2-O3: 119.3
- C1-C2-N4: 117.6
- O3-C2-N4: 123.1
- C2-N4-C5: 117.4
- C2-N4-C23: 120.2
- C5-N4-C23: 120.1
- N4-C5-C6: 113.9
- C5-C6-C7: 113.7
- C6-C7-O8: 108.2
- C6-C7-C13: 114.8
- O8-C7-C13: 106.5
- C7-O8-C9: 115.5
- O8-C9-F10: 112.9
- O8-C9-F11: 112.7